Calculated conformers of CC#C/C=N\OC(=O)CSC (gas phase, atoms numbered as in the SMILES, hydrogens last, machine-learned potential, ±0.004 eV):

{"conformer": "1", "shape": "C4-N5-O6-C7 180°; N5-O6-C7-O8 -3°; O6-C7-C9-S10 -91°; C7-C9-S10-C11 -69°", "relative_energy_ev": 0.000}
{"conformer": "2", "shape": "C4-N5-O6-C7 174°; N5-O6-C7-O8 1°; O6-C7-C9-S10 89°; C7-C9-S10-C11 68°", "relative_energy_ev": 0.001}
{"conformer": "3", "shape": "C4-N5-O6-C7 -174°; N5-O6-C7-O8 -178°; O6-C7-C9-S10 79°; C7-C9-S10-C11 67°", "relative_energy_ev": 0.002}
{"conformer": "4", "shape": "C4-N5-O6-C7 177°; N5-O6-C7-O8 1°; O6-C7-C9-S10 78°; C7-C9-S10-C11 -82°", "relative_energy_ev": 0.022}